**Binding of pairs of molecules, computed (isolated molecules, best geometry found, against the relaxed molecules far apart, ±0.4 kJ/mol)**

pair               energy gained on contact (kJ/mol)  closest contact
C/C=C/Cl with CBr  13                                 H···H 2.83 Å